## Computed reaction thermochemistry (gas phase, 298.15 K, ±0.8 kcal/mol)

reaction	heat of reaction (kcal/mol)	Gibbs energy of reaction (kcal/mol)
CSC=CC(C=O)C(C)(C)C + BrBr ⇌ CSC(Br)C(Br)C(C=O)C(C)(C)C	-21.4	-9.2
CSC=CC(C=O)C(C)(C)C + OO ⇌ CSC=CC(C(=O)O)C(C)(C)C + O	-89.0	-87.4
CSC=CC(C=O)C(C)(C)C + NO ⇌ CSC=CC(C=NO)C(C)(C)C + O	-13.2	-11.8
CSC=CC(C=O)C(C)(C)C + ClCl ⇌ CSC=CC(Cl)(C=O)C(C)(C)C + Cl	-28.0	-27.2
CSC=CC(C=O)C(C)(C)C + CO ⇌ COC(O)C(C=CSC)C(C)(C)C	-9.3	3.5
CSC=CC(C=O)C(C)(C)C + OO ⇌ CS(=O)C=CC(C=O)C(C)(C)C + O	-50.1	-48.8
CSC=CC(C=O)C(C)(C)C + O ⇌ CSC=CC(C(O)O)C(C)(C)C	-6.6	5.0
CSC=CC(C=O)C(C)(C)C + [H][H] ⇌ CSCCC(C=O)C(C)(C)C	-28.3	-18.3
CC(=O)Cc1cccc(OP(=O)(O)O)c1 + C ⇌ CC + O=CCc1cccc(OP(=O)(O)O)c1	10.8	10.1
CC(=O)Cc1cccc(OP(=O)(O)O)c1 + [H][H] ⇌ CC(O)Cc1cccc(OP(=O)(O)O)c1	-13.6	-4.2
CC(=O)Cc1cccc(OP(=O)(O)O)c1 + CN ⇌ CN=C(C)Cc1cccc(OP(=O)(O)O)c1 + O	-1.7	0.2
CC(=O)Cc1cccc(OP(=O)(O)O)c1 + CO ⇌ COC(C)(O)Cc1cccc(OP(=O)(O)O)c1	-8.6	4.3
CC(=O)Cc1cccc(OP(=O)(O)O)c1 + O[N+](=O)[O-] ⇌ CC(=O)Cc1cc(OP(=O)(O)O)ccc1[N+](=O)[O-] + O	-27.8	-26.1
CC(=O)Cc1cccc(OP(=O)(O)O)c1 + O ⇌ CC(=O)Cc1cccc(O)c1 + O=P(O)(O)O	0.4	-2.1
CC(=O)Cc1cccc(OP(=O)(O)O)c1 + ClCl ⇌ CC(=O)Cc1cc(OP(=O)(O)O)ccc1Cl + Cl	-27.3	-27.8
CC(=O)Cc1cccc(OP(=O)(O)O)c1 + O[N+](=O)[O-] ⇌ CC(=O)Cc1cccc(OP(=O)(O)O)c1[N+](=O)[O-] + O	-24.8	-23.3